Bonds broken and formed (calculated, gas phase, 298.15 K, bond dissociation enthalpies in kJ/mol, from a machine-learned potential, ±1.9 kJ/mol):

C=CC(C)=C=O + F -> C=CC(F)=C=O + C
Broken: C-C in C=CC(C)=C=O 360, F-H in F 570
Formed: C-F in C=CC(F)=C=O 399, C-H in C 438
ΔH = 930 - 837 = 93 kJ/mol

Oc1cccnn1 + Br -> Oc1ccc(Br)nn1 + [H][H]
Broken: C-H in Oc1cccnn1 460, Br-H in Br 365
Formed: C-Br in Oc1ccc(Br)nn1 326, H-H in [H][H] 435
ΔH = 825 - 761 = 64 kJ/mol